Bonds broken and formed, computed (gas phase, 298.15 K, bond dissociation enthalpies in kcal/mol, from a machine-learned potential, ±0.5 kcal/mol)

COCc1cccnc1NO + hydrogen chloride (Cl) -> COCc1cc(Cl)cnc1NO + hydrogen ([H][H])
Broken: C-H in COCc1cccnc1NO 114.9, Cl-H in hydrogen chloride (Cl) 103.0
Formed: C-Cl in COCc1cc(Cl)cnc1NO 97.2, H-H in hydrogen ([H][H]) 104.1
ΔH = 217.9 - 201.3 = 16.6 kcal/mol

COCc1cnno1 + hydrogen ([H][H]) -> methane (C) + OCc1cnno1
Broken: C-O in COCc1cnno1 84.8, H-H in hydrogen ([H][H]) 104.1
Formed: C-H in methane (C) 104.7, O-H in OCc1cnno1 105.9
ΔH = 188.9 - 210.6 = -21.7 kcal/mol